Proton affinities of O=C(CCl)CBr (calculated, gas phase, 298.15 K, machine-learned potential, ±0.4 kcal/mol)

ion formed,atom,proton affinity (kcal/mol)
[OH+]=C(CCl)CBr,O,187.6